Reaction enthalpies from bond strengths (computed, isolated molecules, 298.15 K, bond dissociation enthalpies in kcal/mol, machine-learned potential, ±0.5 kcal/mol)

C=CC1CC(C)C(=O)O1 + chlorine, ClCl -> vinyl chloride, C=CCl + CC1CC(Cl)OC1=O
Broken: C-C in C=CC1CC(C)C(=O)O1 99.4, Cl-Cl in chlorine, ClCl 57.8
Formed: C-Cl in vinyl chloride, C=CCl 94.6, C-Cl in CC1CC(Cl)OC1=O 83.6
ΔH = 157.2 - 178.2 = -21.0 kcal/mol

CC1CC(C#N)C(=O)O1 + hydrogen peroxide, OO -> methanol, CO + N#CC1CC(O)OC1=O
Broken: C-C in CC1CC(C#N)C(=O)O1 91.0, O-O in hydrogen peroxide, OO 50.1
Formed: C-O in methanol, CO 91.8, C-O in N#CC1CC(O)OC1=O 101.6
ΔH = 141.1 - 193.4 = -52.3 kcal/mol